## Calculated electron affinities of radicals (gas phase, 298.15 K, from a machine-learned potential, ±0.03 eV)

radical: anion; electron affinity (eV)
CC[CH]C(=O)Nc1cccc(NC(C)=O)c1: CC[CH-]C(=O)Nc1cccc(NC(C)=O)c1; 1.935
CCCC(=O)[N]c1cccc(NC(C)=O)c1: CCCC(=O)[N-]c1cccc(NC(C)=O)c1; 2.933
CCCC(=O)Nc1cccc([N]C(C)=O)c1: CCCC(=O)Nc1cccc([N-]C(C)=O)c1; 2.895
[CH2]C(=O)Nc1cccc(NC(=O)CCC)c1: [CH2-]C(=O)Nc1cccc(NC(=O)CCC)c1; 2.061